**Computed bond dissociation enthalpies (gas phase, 298.15 K, some bonds left out, machine-learned potential, ±2 kJ/mol)**

O=C(O)CCC(O)c1ccc([N+](=O)[O-])cc1

bond	radicals formed	bond dissociation enthalpy (kJ/mol)
C-O	O=[C]CCC(O)c1ccc([N+](=O)[O-])cc1 + [OH]	460.9
C-C	O=[C]O + [CH2]CC(O)c1ccc([N+](=O)[O-])cc1	395.7
C-C	[CH2]C(=O)O + [CH2]C(O)c1ccc([N+](=O)[O-])cc1	372.3
C-C	[CH2]CC(=O)O + O=[N+]([O-])c1ccc([CH]O)cc1	312.8
C-O	O=C(O)CC[CH]c1ccc([N+](=O)[O-])cc1 + [OH]	352.5
C-C	O=C(O)CC[CH]O + O=[N+]([O-])c1cc[c]cc1	412.7
O-H	[O]C(=O)CCC(O)c1ccc([N+](=O)[O-])cc1 + [H]	462.2
C-H	O=C(O)[CH]CC(O)c1ccc([N+](=O)[O-])cc1 + [H]	394.0
C-H	O=C(O)C[CH]C(O)c1ccc([N+](=O)[O-])cc1 + [H]	417.7
C-H	O=C(O)CC[C](O)c1ccc([N+](=O)[O-])cc1 + [H]	330.4
O-H	[O]C(CCC(=O)O)c1ccc([N+](=O)[O-])cc1 + [H]	445.3
C-H	O=C(O)CCC(O)c1[c]cc([N+](=O)[O-])cc1 + [H]	472.1
C-H	O=C(O)CCC(O)c1c[c]c([N+](=O)[O-])cc1 + [H]	483.1
C-N	O=C(O)CCC(O)c1cc[c]cc1 + O=[N+][O-]	310.7

C[Si](C)(C)C1CCC(C(F)F)C1=O

bond	radicals formed	bond dissociation enthalpy (kJ/mol)
C-Si	[CH3] + C[Si](C)C1CCC(C(F)F)C1=O	387.2
C-Si	C[Si](C)C + O=C1[CH]CCC1C(F)F	351.9
C-C	C[Si](C)(C)C1CC[CH]C1=O + F[CH]F	366.8
C-F	C[Si](C)(C)C1CCC([CH]F)C1=O + [F]	506.7
C-H	[CH2][Si](C)(C)C1CCC(C(F)F)C1=O + [H]	423.4
C-H	C[Si](C)(C)[C]1CCC(C(F)F)C1=O + [H]	374.3
C-H	C[Si](C)(C)C1[CH]CC(C(F)F)C1=O + [H]	402.9
C-H	C[Si](C)(C)C1C[CH]C(C(F)F)C1=O + [H]	412.9
C-H	C[Si](C)(C)C1CC[C](C(F)F)C1=O + [H]	385.8
C-H	C[Si](C)(C)C1CCC([C](F)F)C1=O + [H]	429.0

CC(=O)OCSCC(F)(F)F

bond	radicals formed	bond dissociation enthalpy (kJ/mol)
C-C	[CH3] + O=[C]OCSCC(F)(F)F	400.8
C-O	C[C]=O + [O]CSCC(F)(F)F	413.8
C-O	CC([O])=O + [CH2]SCC(F)(F)F	345.7
C-S	[CH2]OC(C)=O + FC(F)(F)C[S]	310.9
C-S	CC(=O)OC[S] + [CH2]C(F)(F)F	314.5
C-C	[CH2]SCOC(C)=O + F[C](F)F	389.5
C-F	CC(=O)OCSC[C](F)F + [F]	527.1
C-H	[CH2]C(=O)OCSCC(F)(F)F + [H]	412.6
C-H	CC(=O)O[CH]SCC(F)(F)F + [H]	403.6
C-H	CC(=O)OCS[CH]C(F)(F)F + [H]	408.6

CN(C)C1CC(C(F)(F)F)OC1=O

bond	radicals formed	bond dissociation enthalpy (kJ/mol)
C-N	[CH3] + C[N]C1CC(C(F)(F)F)OC1=O	324.6
C-N	C[N]C + O=C1[CH]CC(C(F)(F)F)O1	306.7
C-C	CN(C)C1C[CH]OC1=O + F[C](F)F	400.2
C-F	CN(C)C1CC([C](F)F)OC1=O + [F]	531.8
C-H	[CH2]N(C)C1CC(C(F)(F)F)OC1=O + [H]	390.6
C-H	CN(C)[C]1CC(C(F)(F)F)OC1=O + [H]	332.8
C-H	CN(C)C1[CH]C(C(F)(F)F)OC1=O + [H]	416.9
C-H	CN(C)C1C[C](C(F)(F)F)OC1=O + [H]	410.2

COC(=O)C1c2sncc2OC(C(N)=O)N1C(F)(F)F

bond	radicals formed	bond dissociation enthalpy (kJ/mol)
C-O	C[O] + NC(=O)C1Oc2cnsc2C([C]=O)N1C(F)(F)F	429.0
C-C	CO[C]=O + NC(=O)C1Oc2cnsc2[CH]N1C(F)(F)F	313.7
C-C	COC(=O)C1c2sncc2O[CH]N1C(F)(F)F + N[C]=O	352.0
C-N	COC(=O)C1c2sncc2OC([C]=O)N1C(F)(F)F + [NH2]	432.0
C-N	COC(=O)C1[N]C(C(N)=O)Oc2cnsc21 + F[C](F)F	395.4
C-F	COC(=O)C1c2sncc2OC(C(N)=O)N1[C](F)F + [F]	531.3
C-H	[CH2]OC(=O)C1c2sncc2OC(C(N)=O)N1C(F)(F)F + [H]	421.4
C-H	COC(=O)[C]1c2sncc2OC(C(N)=O)N1C(F)(F)F + [H]	323.3
C-H	COC(=O)C1c2sn[c]c2OC(C(N)=O)N1C(F)(F)F + [H]	471.0
C-H	COC(=O)C1c2sncc2O[C](C(N)=O)N1C(F)(F)F + [H]	387.0
N-H	COC(=O)C1c2sncc2OC(C([NH])=O)N1C(F)(F)F + [H]	477.3

C(=CC12CCCC1CNC2)Oc1nnsn1

bond	radicals formed	bond dissociation enthalpy (kJ/mol)
C-C	[CH]=COc1nnsn1 + C1C[C]2CNCC2C1	435.2
C-O	[O]C=CC12CCCC1CNC2 + [c]1nnsn1	342.2
C-H	[C](=CC12CCCC1CNC2)Oc1nnsn1 + [H]	466.8
C-H	[C](=COc1nnsn1)C12CCCC1CNC2 + [H]	459.0
C-H	[CH]1CCC2CNCC12C=COc1nnsn1 + [H]	409.9
C-H	[CH]1CC2CNCC2(C=COc2nnsn2)C1 + [H]	417.5
C-H	[CH]1CCC2(C=COc3nnsn3)CNCC12 + [H]	410.2
C-H	C(=CC12CCC[C]1CNC2)Oc1nnsn1 + [H]	415.5
C-H	[CH]1NCC2(C=COc3nnsn3)CCCC12 + [H]	393.3
N-H	C(=CC12CCCC1C[N]C2)Oc1nnsn1 + [H]	393.3
C-H	[CH]1NCC2CCCC12C=COc1nnsn1 + [H]	377.3

CSCN(C)C(=O)CO

bond	radicals formed	bond dissociation enthalpy (kJ/mol)
C-S	[CH3] + CN(C[S])C(=O)CO	314.7
C-S	C[S] + [CH2]N(C)C(=O)CO	280.1
C-N	[CH2]SC + C[N]C(=O)CO	356.0
C-N	CSC[N]C(=O)CO + [CH3]	377.4
C-N	C[N]CSC + O=[C]CO	397.1
C-C	CSCN(C)[C]=O + [CH2]O	354.6
C-O	[CH2]C(=O)N(C)CSC + [OH]	390.2
C-H	[CH2]SCN(C)C(=O)CO + [H]	395.3
C-H	CS[CH]N(C)C(=O)CO + [H]	386.3
C-H	[CH2]N(CSC)C(=O)CO + [H]	393.0
C-H	CSCN(C)C(=O)[CH]O + [H]	355.2
O-H	CSCN(C)C(=O)C[O] + [H]	459.2

COc1cccc(C(C)C)c1

bond	radicals formed	bond dissociation enthalpy (kJ/mol)
C-O	[CH3] + CC(C)c1cccc([O])c1	270.2
C-O	C[O] + CC(C)c1c[c]ccc1	425.1
C-C	COc1c[c]ccc1 + C[CH]C	420.6
C-C	C[CH]c1cccc(OC)c1 + [CH3]	319.4
C-H	[CH2]Oc1cccc(C(C)C)c1 + [H]	407.6
C-H	COc1[c]ccc(C(C)C)c1 + [H]	472.0
C-H	COc1c[c]cc(C(C)C)c1 + [H]	469.4
C-H	COc1cc[c]c(C(C)C)c1 + [H]	472.8
C-H	COc1cccc([C](C)C)c1 + [H]	363.5
C-H	[CH2]C(C)c1cccc(OC)c1 + [H]	424.5
C-H	COc1[c]c(C(C)C)ccc1 + [H]	468.2